## Bond dissociation enthalpies, computed (isolated molecules, 298.15 K, some bonds left out, ±2 kJ/mol)

### CC(=O)ON=CC(=O)O

bond,radicals formed,bond dissociation enthalpy (kJ/mol)
N-O,CC([O])=O + [N]=CC(=O)O,216.6
C-O,C[C]=O (acetyl radical) + [O]N=CC(=O)O,296.5
C-C,[CH3] (methyl radical) + O=[C]ON=CC(=O)O,395.9
C-C,[CH]=NOC(C)=O + O=[C]O,397.0
C-H,[CH2]C(=O)ON=CC(=O)O + [H] (hydrogen atom),412.5
C-H,CC(=O)ON=[C]C(=O)O + [H] (hydrogen atom),447.5
C-O,CC(=O)ON=C[C]=O + [OH] (hydroxyl radical),460.8
O-H,CC(=O)ON=CC([O])=O + [H] (hydrogen atom),470.3

### CSCC(O)CCl

bond,radicals formed,bond dissociation enthalpy (kJ/mol)
C-S,[CH3] (methyl radical) + OC(C[S])CCl,308.6
C-S,C[S] + [CH2]C(O)CCl,310.6
C-C,[CH2]SC + O[CH]CCl,330.0
C-C,CSC[CH]O + [CH2]Cl,351.9
C-Cl,[CH2]C(O)CSC + [Cl] (chlorine atom),357.0
C-H,CSC[C](O)CCl + [H] (hydrogen atom),378.8
C-H,CS[CH]C(O)CCl + [H] (hydrogen atom),393.5
C-H,[CH2]SCC(O)CCl + [H] (hydrogen atom),393.7
C-O,CSC[CH]CCl + [OH] (hydroxyl radical),398.3
C-H,CSCC(O)[CH]Cl + [H] (hydrogen atom),412.7
O-H,CSCC([O])CCl + [H] (hydrogen atom),447.6

### C=CCC(=NC)OC

bond,radicals formed,bond dissociation enthalpy (kJ/mol)
C-O,C=CCC([O])=NC + [CH3] (methyl radical),300.8
C-C,[CH2]C=C (allyl radical) + CN=[C]OC,328.5
C-N,C=CCC(=[N])OC + [CH3] (methyl radical),330.2
C-H,C=C[CH]C(=NC)OC + [H] (hydrogen atom),338.3
C-H,[CH2]N=C(CC=C)OC + [H] (hydrogen atom),373.5
C-C,[CH]=C (vinyl radical) + [CH2]C(=NC)OC,390.1
C-O,C=CC[C]=NC + C[O] (methoxy radical),401.8
C-H,[CH2]OC(CC=C)=NC + [H] (hydrogen atom),413.1
C-H,C=[C]CC(=NC)OC + [H] (hydrogen atom),451.4
C-H,[CH]=CCC(=NC)OC + [H] (hydrogen atom),466.0

### CC(C)CCC(=O)OO

bond,radicals formed,bond dissociation enthalpy (kJ/mol)
O-O,CC(C)CCC([O])=O + [OH] (hydroxyl radical),193.4
C-O,CC(C)CC[C]=O + [O]O,347.8
C-C,[CH2]C(C)C + [CH2]C(=O)OO,362.3
C-C,C[CH]C (isopropyl radical) + [CH2]CC(=O)OO,370.3
C-C,[CH3] (methyl radical) + C[CH]CCC(=O)OO,370.7
C-H,CC(C)C[CH]C(=O)OO + [H] (hydrogen atom),391.8
O-H,CC(C)CCC(=O)O[O] + [H] (hydrogen atom),405.1
C-H,C[C](C)CCC(=O)OO + [H] (hydrogen atom),406.6
C-H,CC(C)[CH]CC(=O)OO + [H] (hydrogen atom),419.6
C-H,[CH2]C(C)CCC(=O)OO + [H] (hydrogen atom),426.5

### CC(=O)CN=CC(C)C

bond,radicals formed,bond dissociation enthalpy (kJ/mol)
C-N,[CH2]C(C)=O + CC(C)C=[N],286.8
C-C,C[C]=O (acetyl radical) + [CH2]N=CC(C)C,300.2
C-C,C[CH]C=NCC(C)=O + [CH3] (methyl radical),319.2
C-H,CC(=O)[CH]N=CC(C)C + [H] (hydrogen atom),341.3
C-H,C[C](C)C=NCC(C)=O + [H] (hydrogen atom),350.3
C-C,[CH3] (methyl radical) + CC(C)C=NC[C]=O,358.1
C-C,[CH]=NCC(C)=O + C[CH]C (isopropyl radical),375.3
C-H,[CH2]C(=O)CN=CC(C)C + [H] (hydrogen atom),400.8
C-H,CC(=O)CN=[C]C(C)C + [H] (hydrogen atom),408.2
C-H,[CH2]C(C)C=NCC(C)=O + [H] (hydrogen atom),428.1

### CCCC(=O)C=CCO

bond,radicals formed,bond dissociation enthalpy (kJ/mol)
C-H,CCCC(=O)C=C[CH]O + [H] (hydrogen atom),281.9
C-O,[CH2]C=CC(=O)CCC + [OH] (hydroxyl radical),319.3
C-C,[CH2]C (ethyl radical) + [CH2]C(=O)C=CCO,348.8
C-C,[CH2]CC + O=[C]C=CCO,350.0
C-C,[CH3] (methyl radical) + [CH2]CC(=O)C=CCO,375.2
C-H,CC[CH]C(=O)C=CCO + [H] (hydrogen atom),381.8
C-C,CCC[C]=O + [CH]=CCO,402.9
C-C,[CH]=CC(=O)CCC + [CH2]O,408.6
C-H,C[CH]CC(=O)C=CCO + [H] (hydrogen atom),413.2
C-H,[CH2]CCC(=O)C=CCO + [H] (hydrogen atom),425.5
O-H,CCCC(=O)C=CC[O] + [H] (hydrogen atom),440.7
C-H,CCCC(=O)C=[C]CO + [H] (hydrogen atom),443.8
C-H,CCCC(=O)[C]=CCO + [H] (hydrogen atom),455.6

### C=CCNCC

bond,radicals formed,bond dissociation enthalpy (kJ/mol)
C-N,[CH2]C=C (allyl radical) + CC[NH],283.8
C-H,C=C[CH]NCC + [H] (hydrogen atom),323.9
C-C,[CH2]NCC=C + [CH3] (methyl radical),345.3
C-N,C=CC[NH] + [CH2]C (ethyl radical),346.6
C-H,C=CCN[CH]C + [H] (hydrogen atom),383.8
C-C,[CH]=C (vinyl radical) + [CH2]NCC,387.9
N-H,C=CC[N]CC + [H] (hydrogen atom),395.9
C-H,[CH2]CNCC=C + [H] (hydrogen atom),425.3
C-H,C=[C]CNCC + [H] (hydrogen atom),454.7
C-H,[CH]=CCNCC + [H] (hydrogen atom),465.1